## Conformers of CCC/C(=N/C)P(C)C (computed, isolated molecules, atoms numbered as in the SMILES, hydrogens last, ±0.004 eV)

conformer	shape	relative energy (eV)
1	C1-C2-C3-C4 177°; C2-C3-C4-N5 98°; C3-C4-P7-C8 -18°	0.000
2	C1-C2-C3-C4 74°; C2-C3-C4-N5 7°; C3-C4-P7-C8 106°	0.006
3	C1-C2-C3-C4 67°; C2-C3-C4-N5 -101°; C3-C4-P7-C8 21°	0.013
4	C1-C2-C3-C4 -64°; C2-C3-C4-N5 97°; C3-C4-P7-C8 -2°	0.020